# Calculated geometry of CO/N=C/C=C\CC(=O)O, C6H9NO3 (gas phase, Å, at the energy minimum)

19
CO/N=C/C=C\CC(=O)O C6H9NO3
O 1.491 -0.381 -1.902
H 2.652 -1.252 -0.421
H 3.052 -1.622 -2.117
N 0.447 -0.127 -1.030
H -0.130 1.231 -2.443
O -0.391 -1.501 1.272
H -2.526 1.638 1.052
C -1.589 1.283 0.642
C -1.476 1.250 -0.695
C 2.246 -1.481 -1.405
C -0.769 -0.546 2.129
H -2.304 1.621 -1.286
H -0.615 1.523 2.520
H 0.447 0.960 1.208
C -0.549 0.884 1.644
H 1.630 -2.377 -1.354
C -0.326 0.798 -1.466
H -0.035 -1.090 0.457
O -1.256 -0.809 3.194

Rotational constants (GHz): 1.949, 0.890, 0.653